# Geometry (computed, gas phase, Å, at the energy minimum)

## CN(C)c1ccc(CN)cn1, C8H13N3

24
CN(C)c1ccc(CN)cn1 C8H13N3
H 1.745 -1.968 0.616
C -2.512 0.710 -1.936
H 1.690 -0.048 3.488
C -0.764 -0.274 -0.569
C 0.209 0.950 1.254
H -2.433 -1.618 -3.087
H -1.899 1.518 -2.353
H -1.139 -2.350 -2.120
H 3.629 1.239 3.169
H 2.779 -0.950 2.445
H -1.444 1.676 0.120
H -0.747 -1.100 -3.303
C 2.172 -0.041 2.508
H -3.226 0.396 -2.691
H 3.465 1.218 1.550
C -1.493 -1.431 -2.572
C 1.130 -0.086 1.430
N 0.133 -1.254 -0.432
N -1.727 -0.438 -1.541
N 2.949 1.198 2.420
C -0.739 0.872 0.257
C 1.040 -1.146 0.545
H -3.074 1.105 -1.092
H 0.256 1.821 1.894

Rotational constants (GHz): 3.085, 0.577, 0.507

## NC(=O)c1cc(Cl)ccn1, C6H5ClN2O

15
NC(=O)c1cc(Cl)ccn1 C6H5ClN2O
H 1.432 -0.618 -2.272
Cl -1.873 0.958 3.020
C -1.080 0.204 1.689
C 0.969 1.116 -1.313
H 2.053 0.846 -3.009
H -0.329 2.046 0.825
N 1.546 0.380 -2.282
H -1.660 -1.791 2.255
O 1.026 2.330 -1.237
C -0.476 -1.736 0.455
H -0.492 -2.808 0.307
C -1.130 -1.175 1.544
C 0.220 0.302 -0.289
N 0.191 -1.024 -0.453
C -0.396 0.971 0.761

Rotational constants (GHz): 2.386, 0.713, 0.549